Computed bonds broken and formed (gas phase, 298.15 K, bond dissociation enthalpies in kJ/mol, ±2 kJ/mol):

C=C(C)CBP(C)C + C → CCBP(C)C + C=CC
Broken: C-C in C=C(C)CBP(C)C 367.7, C-H in C 438.0
Formed: C-C in CCBP(C)C 323.6, C-H in C=CC 450.4
ΔH = 805.7 - 774.0 = 31.7 kJ/mol

O=C(CC1CC1)NCF + N → NCC1CC1 + O=CNCF
Broken: C-C in O=C(CC1CC1)NCF 352.3, N-H in N 448.6
Formed: C-N in NCC1CC1 347.3, C-H in O=CNCF 395.3
ΔH = 800.9 - 742.6 = 58.3 kJ/mol